A relaxed molecule, calculated positions (bohr). Atoms in no particular order

atom,x (bohr),y (bohr),z (bohr)
C1,1.016,-4.285,-2.967
C2,-0.940,-1.303,-6.097
H3,-3.703,-4.021,-7.405
S4,-0.060,0.523,-1.427
C5,-0.862,-2.223,-3.359
C6,0.648,3.610,7.138
H7,-0.414,-0.723,5.478
C8,-0.121,0.435,3.812
H9,4.610,2.554,4.019
C10,-1.415,4.943,3.135
H11,-0.918,6.905,3.530
H12,3.218,3.491,1.141
H13,2.940,-3.852,-3.527
H14,-2.199,0.326,-6.208
H15,1.144,5.567,7.552
C16,0.565,3.174,4.285
H17,0.942,-0.642,-6.627
C18,-1.820,-3.358,-7.906
C19,-0.397,-0.768,1.602
H20,-2.742,-2.860,-2.792
H21,-1.184,3.216,7.994
H22,-0.553,-4.980,-7.867
C23,3.173,3.768,3.180
H24,-3.274,4.569,3.938
H25,2.053,2.390,8.027
H26,1.894,-7.963,-1.712
H27,-1.445,-6.993,-1.393
H28,-1.890,-2.646,-9.835
C29,0.463,-6.530,-1.969
H30,-0.854,-2.762,1.601
H31,-1.548,4.712,1.093
H32,3.673,5.732,3.572

Bonds of each atom but hydrogen, with their lengths:
C1: C5 2.816, H13 2.050, C29 2.518
C2: C5 2.889, H14 2.062, H17 2.064, C18 2.876
S4: C5 3.452, C19 3.310
C5: C1 2.816, C2 2.889, S4 3.452, H20 2.064
C6: H15 2.061, C16 2.887, H21 2.060, H25 2.062
C8: H7 2.050, C16 2.863, C19 2.531
C10: H11 2.062, C16 2.893, H24 2.059, H31 2.059
C16: C6 2.887, C8 2.863, C10 2.893, C23 2.894
C18: C2 2.876, H3 2.058, H22 2.059, H28 2.057
C19: S4 3.310, C8 2.531, H30 2.046
C23: H9 2.060, H12 2.058, C16 2.894, H32 2.064
C29: C1 2.518, H26 2.041, H27 2.046

Double bonds: C1=C29, C8=C19

C5 [C@H]: H20, C2, S4 anticlockwise seen from C1
C19=C8 Z: S4 and C16 on the same side

SMILES: C=C[C@H](CC)S/C=C\C(C)(C)C

Atoms in the order of the SMILES: C29, C1, C5, C2, C18, S4, C19, C8, C16, C6, C10, C23